**Enthalpies of isomers (computed, isolated molecules, 298.15 K, machine-learned potential, ±1 kJ/mol)**

C10H18BrN2O3P

isomer	ΔH relative to the lowest isomer listed (kJ/mol)
C[P@](CNC(=O)[C@H]1CNCOC1)[C@@H]1[C@H](O)[C@@H]1Br	8
C[P@](CNC(=O)[C@H]1CNCOC1)[C@H]1[C@H](O)[C@@H]1Br	4
C[P@](CNC(=O)[C@H]1CNCOC1)[C@H]1[C@@H](O)[C@H]1Br	3
C[P@](CNC(=O)[C@H]1CNCOC1)[C@@H]1[C@H](O)[C@H]1Br	0

C6H7F3O3

isomer	ΔH relative to the lowest isomer listed (kJ/mol)
O[C@H](/C=C\OC(F)(F)F)[C@H]1CO1	3
O[C@H](/C=C/OC(F)(F)F)[C@H]1CO1	3
O[C@H](/C=C\OC(F)(F)F)[C@@H]1CO1	1
O[C@H](/C=C/OC(F)(F)F)[C@@H]1CO1	0